## Reaction enthalpies from bond strengths, calculated (isolated molecules, 298.15 K, bond dissociation enthalpies in kJ/mol, from a machine-learned potential, ±2 kJ/mol)

CC(=O)SCCc1ccccc1 + O (water) -> OCc1ccccc1 (benzyl alcohol) + CSC(C)=O; broken C-C in CC(=O)SCCc1ccccc1 304.1, O-H in O (water) 496.4; formed C-O in OCc1ccccc1 (benzyl alcohol) 340.2, C-H in CSC(C)=O 399.9; ΔH 800.5 - 740.1 = 60.4 kJ/mol

CNC(=O)OCO + ClCl (chlorine) -> Cl (hydrogen chloride) + CNC(=O)OC(O)Cl; broken H-C in CNC(=O)OCO 409.9, Cl-Cl in ClCl (chlorine) 242.0; formed H-Cl in Cl (hydrogen chloride) 431.1, C-Cl in CNC(=O)OC(O)Cl 348.6; ΔH 651.9 - 779.7 = -127.8 kJ/mol